Tautomeric equilibria (calculated, isolated molecules, 298.15 K, machine-learned potential, ±3 kJ/mol)

| tautomer A | tautomer B | ΔH (A to B) (kJ/mol) | ΔG (A to B) (kJ/mol) |
| --- | --- | --- | --- |
| COc1ccc(C(=O)C(O)C[Si](C)(C)C)cc1 | COc1ccc(C(O)C(=O)C[Si](C)(C)C)cc1 | -8.3 | -6.4 |
| COc1ccc(C(O)=C(O)C[Si](C)(C)C)cc1 | COc1ccc(C(O)C(=O)C[Si](C)(C)C)cc1 | -45.3 | -42.0 |
| COc1ccc(C(O)C(O)=C[Si](C)(C)C)cc1 | COc1ccc(C(O)C(=O)C[Si](C)(C)C)cc1 | -59.8 | -56.2 |